Calculated geometry (gas phase, Å, at the energy minimum):

CO[C@@H](Cc1ccc2c(c1)SCCC2)Cc1cccc(CO)n1, C19H23NO2S

46
CO[C@@H](Cc1ccc2c(c1)SCCC2)Cc1cccc(CO)n1
C -2.9891 3.1085 -3.3841
O -3.0250 2.7269 -2.0282
C -1.9727 1.8542 -1.6491
C -1.9557 1.8562 -0.1207
C -0.6328 1.4646 0.4858
C 0.5239 2.2029 0.2194
C 1.7381 1.8223 0.7644
C 1.8602 0.7101 1.6027
C 0.6980 -0.0085 1.8905
C -0.5271 0.3699 1.3307
S 0.6370 -1.3870 2.9937
C 2.3910 -1.7702 3.1827
C 3.2124 -0.5094 3.3861
C 3.2272 0.3377 2.1234
C -2.1848 0.4618 -2.2535
C -1.1463 -0.5381 -1.8315
C 0.1829 -0.4066 -2.2347
C 1.1176 -1.3166 -1.7689
C 0.7003 -2.3364 -0.9232
C -0.6452 -2.4011 -0.5825
C -1.1788 -3.4812 0.3266
O -0.1836 -4.0877 1.1223
N -1.5525 -1.5222 -1.0237
H -2.0020 3.4975 -3.6550
H -3.7274 3.8952 -3.5105
H -3.2381 2.2839 -4.0558
H -1.0242 2.2693 -2.0177
H -2.2061 2.8728 0.1866
H -2.7451 1.2000 0.2488
H 0.4733 3.0774 -0.4169
H 2.6270 2.4014 0.5446
H -1.4096 -0.2214 1.5446
H 2.4434 -2.4309 4.0464
H 2.7379 -2.3212 2.3072
H 4.2353 -0.7863 3.6471
H 2.7998 0.0586 4.2215
H 3.7628 -0.2097 1.3411
H 3.7935 1.2532 2.2990
H -3.1630 0.0992 -1.9400
H -2.1820 0.5440 -3.3418
H 0.4734 0.4053 -2.8878
H 2.1560 -1.2331 -2.0595
H 1.3863 -3.0717 -0.5302
H -1.9785 -3.0472 0.9317
H -1.6211 -4.2733 -0.2782
H 0.1133 -3.4134 1.7464

Rotational constants (GHz): 0.384, 0.189, 0.152

O=C(n1cnnn1)[C@@]12C[C@@H](C(F)(F)F)C[C@@H]1[C@@H](NO)c1nn[nH]c12, C11H11F3N8O2

35
O=C(n1cnnn1)[C@@]12C[C@@H](C(F)(F)F)C[C@@H]1[C@@H](NO)c1nn[nH]c12
O -0.2620 -1.4546 -2.2221
C -0.6144 -0.4920 -1.6018
N -1.6092 0.3492 -2.1943
C -2.1819 0.2236 -3.4133
N -3.0698 1.1666 -3.5663
N -3.0443 1.8896 -2.4032
N -2.1832 1.4137 -1.5828
C -0.1628 -0.1062 -0.2091
C -1.2729 -0.4157 0.8218
C -0.4786 -0.6412 2.1035
C -1.2928 -1.2789 3.1962
F -0.5534 -1.4986 4.2888
F -2.3200 -0.5009 3.5574
F -1.8060 -2.4593 2.8229
C 0.7017 -1.4961 1.6419
C 1.0931 -0.9491 0.2553
C 2.3340 -0.0140 0.2679
N 3.2096 -0.3070 -0.8708
O 2.4698 0.0050 -2.0660
C 1.6983 1.3346 0.2337
N 2.0895 2.6253 0.3696
N 1.0425 3.3775 0.1489
N -0.0057 2.5701 -0.1275
C 0.3809 1.2820 -0.0908
H -1.9188 -0.5445 -4.1160
H -2.0079 0.3819 0.8890
H -1.7839 -1.3414 0.5468
H -0.1298 0.3144 2.4989
H 1.5312 -1.4789 2.3448
H 0.3701 -2.5302 1.5459
H 1.2787 -1.7649 -0.4373
H 2.9480 -0.1860 1.1525
H 3.9520 0.3868 -0.8711
H 2.4981 -0.8251 -2.5479
H -0.9003 2.9642 -0.3651

Rotational constants (GHz): 0.304, 0.207, 0.167

O=C(CCCl)Oc1ccccc1, C9H9ClO2

21
O=C(CCCl)Oc1ccccc1
O 1.5239 -0.7376 0.1646
C 0.6295 -1.0133 -0.5853
C 0.6597 -2.1126 -1.6122
C 1.9902 -2.8312 -1.5890
Cl 2.0085 -4.1171 -2.8254
O -0.5612 -0.3653 -0.6306
C -0.7512 0.6953 0.2575
C -0.9688 1.9494 -0.2860
C -1.2306 3.0168 0.5664
C -1.2666 2.8199 1.9417
C -1.0450 1.5507 2.4672
C -0.7879 0.4757 1.6252
H 0.4689 -1.6784 -2.5934
H -0.1614 -2.8010 -1.4124
H 2.1743 -3.3021 -0.6296
H 2.8098 -2.1571 -1.8114
H -0.9368 2.0767 -1.3582
H -1.4053 3.9997 0.1532
H -1.4675 3.6508 2.6023
H -1.0718 1.3944 3.5360
H -0.6106 -0.5136 2.0193

Rotational constants (GHz): 3.411, 0.283, 0.273

C=CC/C=N\CBr, C5H8BrN

15
C=CC/C=N\CBr
C 1.7891 1.2054 -1.6631
C 0.7118 0.5603 -1.2203
C 0.6797 -0.2378 0.0531
C -0.1571 0.4769 1.0814
N -1.2670 0.1365 1.6055
C -1.8385 -1.1372 1.2634
Br -2.6217 -1.1339 -0.5348
H 2.7272 1.1693 -1.1245
H 1.7623 1.7799 -2.5772
H -0.2192 0.6106 -1.7722
H 1.6951 -0.3216 0.4466
H 0.3005 -1.2392 -0.1426
H 0.2367 1.4411 1.3968
H -1.1258 -1.9589 1.2705
H -2.6731 -1.3515 1.9172

Rotational constants (GHz): 2.938, 0.946, 0.757